Calculated conformers (isolated molecules, atoms numbered as in the SMILES, hydrogens last, ±0.1 kcal/mol):

CN(C)c1cc(N)nc2c(/N=N/c3cnn[nH]3)c(C(=O)O)ccc12:

conformer: shape | energy above the lowest (kcal/mol)
- 1: C1-N2-C4-C5 13°; C5-C6-N7-H32 165°; C9-C10-N11-N12 -136°; N11-N12-C13-C14 179°; C10-C18-C19-O20 -141° | 0.00
- 2: C1-N2-C4-C5 -116°; C5-C6-N7-H32 -28°; C9-C10-N11-N12 133°; N11-N12-C13-C14 179°; C10-C18-C19-O20 143° | 0.22
- 3: C1-N2-C4-C5 15°; C5-C6-N7-H32 -168°; C9-C10-N11-N12 -79°; N11-N12-C13-C14 -175°; C10-C18-C19-O20 -2° | 0.27
- 4: C1-N2-C4-C5 14°; C5-C6-N7-H32 -29°; C9-C10-N11-N12 76°; N11-N12-C13-C14 180°; C10-C18-C19-O20 -170° | 0.69
- 5: C1-N2-C4-C5 -116°; C5-C6-N7-H32 165°; C9-C10-N11-N12 -83°; N11-N12-C13-C14 0°; C10-C18-C19-O20 -4° | 2.13

CCSc1ccc(C(F)F)cn1:

- 1: C1-C2-S3-C4 -78°; C2-S3-C4-C5 177°; C6-C7-C8-F9 -149° | 0.00
- 2: C1-C2-S3-C4 78°; C2-S3-C4-C5 -177°; C6-C7-C8-F9 -156° | 0.00
- 3: C1-C2-S3-C4 179°; C2-S3-C4-C5 -178°; C6-C7-C8-F9 33° | 0.63
- 4: C1-C2-S3-C4 179°; C2-S3-C4-C5 180°; C6-C7-C8-F9 -171° | 0.68

N#C[C@](N)(CB(O)O)C(F)F:

- 1: C2-C3-N4-H12 51°; C2-C3-C5-B6 -55°; C3-C5-B6-O7 -134°; C5-B6-O7-H16 -177°; C5-B6-O8-H17 -7° | 0.00
- 2: C2-C3-N4-H12 54°; C2-C3-C5-B6 167°; C3-C5-B6-O7 71°; C5-B6-O7-H16 -179°; C5-B6-O8-H17 180° | 3.12
- 3: C2-C3-N4-H12 -63°; C2-C3-C5-B6 59°; C3-C5-B6-O7 19°; C5-B6-O7-H16 -177°; C5-B6-O8-H17 -178°; hydrogen bond N4-H···O7 2.25 Å | 3.88
- 4: C2-C3-N4-H12 -178°; C2-C3-C5-B6 -55°; C3-C5-B6-O7 164°; C5-B6-O7-H16 178°; C5-B6-O8-H17 177° | 3.95
- 5: C2-C3-N4-H12 49°; C2-C3-C5-B6 -63°; C3-C5-B6-O7 68°; C5-B6-O7-H16 -177°; C5-B6-O8-H17 -179° | 4.73

Fc1nnc(Sc2nc(Br)ns2)s1:

- 1: N4-C5-S6-C7 -120°; C5-S6-C7-N8 -12° | 0.00
- 2: N4-C5-S6-C7 -19°; C5-S6-C7-N8 -81° | 2.06

COC(=O)CNC(=O)CN(C)C:

- 1: C1-O2-C3-O4 1°; O2-C3-C5-N6 176°; C3-C5-N6-C7 -82°; C5-N6-C7-O8 -12°; N6-C7-C9-N10 -31° | 0.00
- 2: C1-O2-C3-O4 0°; O2-C3-C5-N6 -178°; C3-C5-N6-C7 178°; C5-N6-C7-O8 0°; N6-C7-C9-N10 -24° | 0.67
- 3: C1-O2-C3-O4 1°; O2-C3-C5-N6 175°; C3-C5-N6-C7 -82°; C5-N6-C7-O8 -12°; N6-C7-C9-N10 18° | 1.17
- 4: C1-O2-C3-O4 -2°; O2-C3-C5-N6 3°; C3-C5-N6-C7 -86°; C5-N6-C7-O8 -7°; N6-C7-C9-N10 -29° | 1.60
- 5: C1-O2-C3-O4 2°; O2-C3-C5-N6 2°; C3-C5-N6-C7 80°; C5-N6-C7-O8 8°; N6-C7-C9-N10 -20° | 2.30

O=CC/C=C\CBr:

- 1: O1-C2-C3-C4 -117°; C2-C3-C4-C5 -100°; C4-C5-C6-Br7 94° | 0.00
- 2: O1-C2-C3-C4 1°; C2-C3-C4-C5 -133°; C4-C5-C6-Br7 -97° | 0.14
- 3: O1-C2-C3-C4 -118°; C2-C3-C4-C5 -97°; C4-C5-C6-Br7 -105° | 0.35
- 4: O1-C2-C3-C4 -122°; C2-C3-C4-C5 68°; C4-C5-C6-Br7 -114° | 0.55